**Tautomers (calculated, isolated molecules, 298.15 K, machine-learned potential, ±0.4 kcal/mol)**

tautomer A: tautomer B | ΔH (A to B) (kcal/mol) | ΔG (A to B) (kcal/mol)
N#CC(Cc1ccc(Cl)cc1)N=O: N#CC(Cc1ccc(Cl)cc1)=NO | -17.0 | -16.7
N#CCC(CBr)N=O: N#CCC(CBr)=NO | -15.8 | -15.9
N#CCC(CC(F)F)N=O: N#CCC(CC(F)F)=NO | -17.7 | -17.7
N#CCCC(C#N)N=O: N#CCCC(C#N)=NO | -17.3 | -17.4
N#CCCC(CN)N=O: N#CCCC(CN)=NO | -17.5 | -17.4
N#CCCC(N=O)Oc1ccccc1: N#CCCC(=NO)Oc1ccccc1 | -17.7 | -17.7